Calculated positions (Å) and forces (kcal/mol/Å, ±0.2), distorted molecules. Atoms in the order of the SMILES, hydrogens last

# C[Si](C)(C)/C=C\C=C\S(C)(=O)=O

Energy above the relaxed shape: 58.6 kcal/mol

28
positions, forces
C -0.020 -2.662 0.318 -0.4 -0.1 0.3
Si 1.129 -1.450 1.151 -0.7 -0.4 -6.1
C 2.292 -0.692 -0.099 0.5 -0.2 -0.1
C 2.114 -2.317 2.477 -0.5 0.4 1.1
C 0.144 -0.104 2.023 0.6 -2.6 -11.3
C -0.695 0.797 1.474 -2.2 28.2 126.9
C -1.122 1.080 0.252 159.8 -221.5 -131.8
C -1.810 1.760 -0.499 -117.4 134.0 -45.0
S -2.142 1.697 -2.216 2.9 -8.9 -7.8
C -1.363 3.153 -2.844 1.0 0.0 3.3
O -1.459 0.564 -2.769 -0.4 1.0 1.5
O -3.556 1.851 -2.394 4.6 -0.1 4.0
H -0.715 -3.097 1.037 -0.1 -0.4 0.2
H 0.551 -3.476 -0.131 0.4 -0.4 0.3
H -0.609 -2.196 -0.473 0.6 0.7 0.5
H 2.920 -1.465 -0.546 0.4 -0.2 0.4
H 1.758 -0.194 -0.909 -0.7 -0.2 0.7
H 2.948 0.041 0.371 0.6 0.3 0.2
H 2.765 -1.619 3.005 0.2 -0.2 -0.1
H 2.741 -3.100 2.048 -0.2 0.2 -0.1
H 1.457 -2.784 3.213 0.3 0.0 -0.1
H 0.264 -0.034 3.102 -1.9 1.5 -1.7
H -1.202 1.526 2.098 4.8 -0.2 29.8
H -0.513 0.146 -0.608 -33.7 52.0 48.9
H -2.353 2.512 0.059 -17.2 18.1 -14.4
H -1.788 4.024 -2.355 -0.2 0.5 0.3
H -0.292 3.083 -2.677 -0.6 -0.1 0.0
H -1.586 3.174 -3.909 -0.4 -0.8 0.0

Bond to hydrogen, length, relaxed length, force on H away from its neighbour:
C1–H13 1.091 1.091 0.4
C1–H14 1.091 1.091 0.4
C1–H15 1.091 1.091 -0.4
C3–H16 1.092 1.092 0.2
C3–H17 1.091 1.091 -0.3
C3–H18 1.090 1.090 0.6
C4–H19 1.091 1.091 -0.1
C4–H20 1.091 1.091 -0.2
C4–H21 1.092 1.092 -0.2
C5–H22 1.088 1.088 -1.8
C6–H23 1.085 1.085 14.8
C7–H24 1.408 1.082 -78.9
C8–H25 1.082 1.082 13.8
C10–H26 1.086 1.086 0.6
C10–H27 1.086 1.086 -0.6
C10–H28 1.088 1.088 0.1

# Nc1ccc([C@H](O)/C=C/C(=O)CO)cc1

Energy above the relaxed shape: 80.0 kcal/mol

28
positions, forces
N -2.796 0.885 4.081 -13.4 -4.6 -46.4
C -1.732 0.502 3.151 -128.3 126.1 -50.7
C -0.651 -0.146 3.502 -81.8 -28.8 162.0
C 0.283 -0.368 2.702 250.9 -66.0 -190.4
C 0.425 0.133 1.304 -103.5 -16.3 112.9
C 1.508 -0.199 0.390 33.1 7.6 17.0
O 2.161 1.034 0.083 16.8 24.5 15.0
C 1.063 -0.856 -0.872 22.4 66.7 -26.2
C 1.170 -0.255 -2.082 -13.9 -30.1 16.8
C 0.599 -0.962 -3.280 50.2 124.8 14.4
O 0.083 -1.998 -3.209 -48.1 -101.2 -9.5
C 0.708 -0.140 -4.564 123.7 -157.8 -41.1
O 0.309 -0.933 -5.681 -53.7 -48.7 46.3
C -0.765 0.868 1.033 90.4 30.0 -155.9
C -1.766 1.164 1.817 -27.6 -59.1 127.4
H -2.943 0.161 4.791 -8.0 12.7 -11.8
H -3.713 1.244 3.579 61.2 -32.8 35.7
H -0.639 -0.580 4.506 3.9 2.5 -4.2
H 1.229 -1.042 2.944 -49.0 31.2 2.6
H 2.238 -0.840 0.959 -14.6 3.4 -14.1
H 2.272 1.570 0.922 -8.0 -28.4 -34.1
H 0.519 -1.728 -0.821 -19.2 -47.6 7.0
H 1.565 0.728 -2.194 10.6 9.5 -1.1
H 1.864 -0.088 -4.797 -43.9 17.4 25.0
H 0.285 0.728 -4.473 -56.9 115.8 6.3
H -0.148 -1.761 -5.202 30.0 55.3 -38.3
H -0.804 1.385 -0.037 1.9 -28.0 46.9
H -2.628 1.665 1.520 -25.4 21.6 -11.2

Bond to hydrogen, length, relaxed length, force on H away from its neighbour:
N1–H16 1.025 1.006 -16.0
N1–H17 1.105 1.005 -77.6
C3–H18 1.094 1.082 -4.8
C4–H19 1.186 1.082 -56.3
C6–H20 1.126 1.097 -18.5
O7–H21 1.002 0.959 -44.6
C8–H22 1.029 1.083 50.8
C9–H23 1.065 1.081 12.8
C12–H24 1.180 1.096 -47.2
C12–H25 0.970 1.095 129.0
O13–H26 1.060 0.967 -73.4
C14–H27 1.189 1.083 -54.4
C15–H28 1.040 1.083 34.6

# C#C[C@H](C=C)S/C=C\NC(C)=O

Energy above the relaxed shape: 14.8 kcal/mol

23
positions, forces
C 4.000 1.419 -0.702 -127.9 -109.4 -5.8
C 3.033 0.585 -0.741 123.6 116.4 11.3
C 1.902 -0.272 -0.769 -0.6 -32.4 -25.5
C 2.202 -1.436 -1.726 -30.9 12.7 32.7
C 1.892 -2.682 -1.398 11.4 -27.3 35.9
S 0.455 0.677 -1.379 9.2 10.8 0.1
C -0.798 -0.500 -1.157 9.0 -5.2 -16.7
C -1.744 -0.338 -0.246 -15.5 -27.0 7.0
N -1.777 0.640 0.703 -30.2 -19.3 -0.3
C -2.792 0.720 1.609 -31.4 -1.5 37.7
C -2.737 1.914 2.564 57.8 -24.1 5.2
O -3.697 -0.108 1.741 29.4 18.2 -16.9
H 4.770 2.101 -0.629 25.1 19.8 0.8
H 1.697 -0.656 0.220 -4.9 -2.2 5.9
H 2.503 -1.156 -2.699 8.8 4.7 -19.2
H 2.118 -3.501 -2.078 -5.9 3.1 2.3
H 1.630 -2.977 -0.325 2.9 13.0 -39.8
H -0.840 -1.340 -1.833 -0.9 -0.3 -0.1
H -2.535 -1.074 -0.160 -1.2 4.7 0.9
H -1.085 1.323 0.653 25.6 30.2 2.1
H -1.825 2.539 2.444 -11.7 -10.8 -0.1
H -2.755 1.540 3.596 -0.5 0.3 -8.8
H -3.558 2.526 2.430 -41.2 25.5 -8.6

Bond to hydrogen, length, relaxed length, force on H away from its neighbour:
C1–H13 1.031 1.061 31.9
C3–H14 1.081 1.090 7.1
C4–H15 1.056 1.083 21.4
C5–H16 1.088 1.080 -5.0
C5–H17 1.143 1.083 -41.4
C7–H18 1.079 1.080 0.3
C8–H19 1.084 1.081 -2.2
N9–H20 0.974 1.007 39.3
C11–H21 1.112 1.088 -15.7
C11–H22 1.098 1.087 -8.4
C11–H23 1.033 1.088 49.0

# CC(=O)/C=N/C[Si](C)(C)C

Energy above the relaxed shape: 276.3 kcal/mol

25
positions, forces
C -3.132 1.901 0.322 13.5 -128.5 -82.8
C -1.998 2.392 -0.497 -20.4 212.6 48.5
O -1.775 3.785 -0.608 -34.5 -156.1 4.8
C -0.946 1.615 -0.849 111.2 -24.9 -102.5
N -1.037 0.329 -1.022 -0.9 58.8 12.2
C 0.139 -0.230 -1.551 -598.1 -467.3 535.5
Si 0.974 -0.789 0.143 28.6 -136.5 -86.9
C -0.088 -1.922 1.122 100.0 -170.2 -47.1
C 1.614 0.414 1.200 205.4 -20.3 -58.2
C 2.475 -1.982 -0.660 -129.1 -150.3 162.7
H -2.693 1.197 1.106 -28.6 35.8 -9.2
H -3.743 1.033 -0.438 42.6 48.1 45.6
H -3.870 2.607 0.340 -35.9 43.4 35.9
H 0.025 2.168 -1.432 -59.4 -23.3 46.8
H 0.640 0.068 -2.001 554.6 368.0 -522.3
H -0.366 -1.272 -1.961 51.7 48.5 15.4
H -0.919 -1.507 1.363 -128.5 56.0 42.8
H -0.415 -3.034 0.438 20.1 81.2 39.0
H 0.394 -2.471 2.035 -13.7 34.5 -34.9
H 2.330 -0.003 2.005 -28.8 13.4 -32.6
H 0.859 0.838 1.590 -114.1 96.2 67.8
H 2.295 1.008 0.389 -37.3 -9.9 55.5
H 2.223 -2.977 -1.256 7.6 55.3 28.1
H 3.115 -1.440 -1.041 142.5 120.9 -108.2
H 3.166 -2.354 0.348 -48.3 14.6 -55.8

Bond to hydrogen, length, relaxed length, force on H away from its neighbour:
C1–H11 1.141 1.088 -39.4
C1–H12 1.306 1.089 -78.5
C1–H13 1.021 1.086 56.6
C4–H14 1.260 1.095 -77.6
C6–H15 0.736 1.098 845.4
C6–H16 1.228 1.093 -67.5
C8–H17 0.960 1.090 146.2
C8–H18 1.346 1.090 -91.8
C8–H19 1.169 1.091 -49.1
C9–H20 1.155 1.091 -45.4
C9–H21 0.950 1.090 161.5
C9–H22 1.214 1.092 -62.8
C10–H23 1.187 1.090 -62.1
C10–H24 0.921 1.092 214.9
C10–H25 1.277 1.091 -74.4

# COC(=O)[C@H]1O[C@@H]1c1ccc(C#N)cc1

Energy above the relaxed shape: 152.8 kcal/mol

24
positions, forces
C 0.276 -2.374 -4.185 -219.5 -103.8 50.9
O 0.428 -2.074 -2.846 2.4 -42.9 -2.1
C 0.566 -0.815 -2.781 67.3 -182.8 397.0
O 0.647 -0.023 -3.480 3.7 299.1 -304.6
C 1.066 -0.550 -1.211 -51.6 85.6 -50.3
O 1.907 0.650 -0.967 -47.5 -46.0 9.0
C 0.452 0.727 -0.603 41.5 -7.4 -135.5
C 0.063 0.808 0.684 -14.4 2.2 219.9
C -1.201 1.397 1.170 30.0 -12.1 -156.6
C -1.712 1.545 2.343 89.8 -64.8 146.5
C -0.746 1.014 3.401 -143.4 73.5 -61.0
C -1.115 1.049 4.707 -49.1 13.4 201.5
N -1.426 1.119 5.896 33.6 -9.5 -137.0
C 0.419 0.632 3.004 158.9 -68.8 176.1
C 0.929 0.372 1.853 11.2 16.7 -223.6
H -0.054 -3.462 -4.048 34.0 25.9 -36.3
H -0.791 -1.911 -4.466 49.6 -17.0 1.4
H 0.902 -1.993 -4.818 97.9 32.7 -77.9
H 1.065 -1.439 -0.662 19.1 -20.8 32.0
H -0.093 1.452 -1.259 13.4 -24.1 1.8
H -1.915 1.704 0.430 2.6 3.5 -25.1
H -2.672 1.767 2.636 -42.7 20.4 4.0
H 1.249 0.310 3.944 -59.4 22.5 -55.5
H 1.959 0.059 1.525 -27.5 4.6 25.7

Bond to hydrogen, length, relaxed length, force on H away from its neighbour:
C1–H16 1.145 1.084 -38.7
C1–H17 1.197 1.087 -51.1
C1–H18 0.968 1.085 127.1
C5–H19 1.045 1.083 34.5
C7–H20 1.119 1.084 -23.2
C9–H21 1.073 1.081 16.6
C10–H22 1.028 1.080 45.4
C14–H23 1.295 1.080 -84.0
C15–H24 1.125 1.082 -33.9

# CC#CCC(=O)N(C)C[S@](C)=O

Energy above the relaxed shape: 36.3 kcal/mol

25
positions, forces
C 1.749 -3.176 0.227 -47.9 39.2 26.1
C 0.699 -2.346 -0.424 33.6 -36.4 8.9
C -0.176 -1.805 -1.035 -35.4 48.1 -7.2
C -1.172 -0.844 -1.586 18.6 -71.5 -117.9
C -1.000 0.578 -1.298 10.7 -9.4 52.4
O -0.629 1.375 -2.124 -0.7 19.5 -8.8
N -1.181 0.841 0.045 33.4 107.7 -13.4
C -1.530 -0.009 1.123 0.3 -13.6 17.3
C -0.839 2.271 0.463 -38.1 -5.6 -58.6
S 0.732 2.489 1.314 19.2 35.0 -83.1
C 1.775 1.698 -0.016 -85.9 -26.6 8.4
O 0.810 1.585 2.407 -0.8 -50.3 71.5
H 2.302 -2.475 0.855 13.5 -9.3 -5.6
H 2.298 -3.756 -0.450 23.7 -9.8 -21.2
H 1.238 -3.843 0.911 -0.2 -5.8 3.4
H -2.177 -1.199 -1.448 -10.8 -2.3 9.2
H -1.046 -0.950 -2.837 -8.3 10.2 75.6
H -0.604 -0.359 1.689 -34.6 12.9 -9.7
H -2.313 0.518 1.741 25.4 -15.6 -6.1
H -2.001 -0.825 0.622 -9.2 -24.2 10.0
H -0.888 2.949 -0.494 12.4 -31.5 39.3
H -1.670 2.641 1.082 11.7 -5.2 6.1
H 1.445 0.637 -0.144 3.5 17.7 9.5
H 1.572 2.177 -0.929 0.8 19.3 -27.4
H 2.743 1.719 0.282 65.2 7.4 21.1

Bond to hydrogen, length, relaxed length, force on H away from its neighbour:
C1–H13 1.092 1.088 -2.4
C1–H14 1.047 1.088 31.6
C1–H15 1.083 1.088 5.8
C4–H16 1.075 1.091 12.0
C4–H17 1.262 1.086 -76.6
C8–H18 1.140 1.087 -36.9
C8–H19 1.128 1.089 -28.3
C8–H20 1.067 1.084 17.9
C9–H21 1.174 1.089 -50.8
C9–H22 1.100 1.090 -7.2
C11–H23 1.118 1.089 -18.9
C11–H24 1.051 1.088 32.4
C11–H25 1.013 1.087 68.7

# C=C(C)C[C@H](N)CC#N

Energy above the relaxed shape: 56.9 kcal/mol

21
positions, forces
C -1.960 -1.835 -0.093 36.4 31.0 -25.9
C -0.715 -1.354 -0.462 -33.6 -149.1 70.5
C 0.433 -2.414 -0.244 8.3 78.3 -114.5
C -0.385 -0.055 -0.844 -30.9 120.5 -38.6
C 0.439 0.802 0.122 -25.9 -11.8 56.4
N -0.286 0.851 1.458 -26.2 4.2 -99.2
C 0.717 2.251 -0.386 72.0 -150.6 -31.0
C 1.472 2.897 0.526 170.7 164.5 208.2
N 2.165 3.528 1.387 -113.1 -105.8 -140.0
H -2.175 -2.883 0.151 7.5 14.8 0.2
H -2.769 -1.131 -0.174 -12.0 -1.7 1.5
H 1.164 -1.975 0.384 16.1 -4.3 23.6
H 0.965 -2.415 -1.331 -20.3 -8.9 54.0
H 0.078 -3.373 -0.052 -9.5 -31.5 16.5
H 0.155 -0.016 -1.787 3.9 -7.2 -6.6
H -1.366 0.553 -1.069 36.3 -24.0 11.1
H 1.373 0.306 0.315 18.2 -2.4 -7.6
H -0.687 -0.018 1.698 -4.7 -20.4 6.8
H 0.212 1.261 2.156 40.5 25.4 52.1
H -0.123 2.659 -0.570 -138.6 73.2 -29.0
H 1.262 2.104 -1.310 4.9 6.0 -8.5

Bond to hydrogen, length, relaxed length, force on H away from its neighbour:
C1–H10 1.097 1.081 -15.6
C1–H11 1.075 1.081 7.8
C3–H12 1.059 1.091 23.3
C3–H13 1.210 1.091 -57.4
C3–H14 1.040 1.088 35.3
C4–H15 1.087 1.093 7.4
C4–H16 1.176 1.091 -44.8
C5–H17 1.075 1.097 15.6
N6–H18 0.987 1.012 21.5
N6–H19 0.950 1.011 70.4
C7–H20 0.952 1.091 159.3
C7–H21 1.083 1.089 8.9